Computed enthalpies of isomers (gas phase, 298.15 K)

C13H15F3N2O2 (±4 kJ/mol)

isomer,ΔH relative to the lowest isomer listed (kJ/mol)
C=Cc1[nH]c([C@@H](C=C)O[C@@H](C)C(C)=O)nc1C(F)(F)F,199
Nc1ccc(C(=O)N[C@@H]2CC[C@H](OC(F)(F)F)C2)cc1,0

C5H14N2OSSi (±1.9 kJ/mol)

isomer,ΔH relative to the lowest isomer listed (kJ/mol)
C[Si](C)(C)NC(=S)NCO,25
CSNC(=O)N[Si](C)(C)C,0

C6H9NO2 (±0.8 kJ/mol)

isomer,ΔH relative to the lowest isomer listed (kJ/mol)
C=C[C@@H]1C[C@@H](N)C(=O)O1,0
C=C[C@@H]1C[C@H](N)C(=O)O1,0

C9H15Cl (±0.8 kJ/mol)

isomer,ΔH relative to the lowest isomer listed (kJ/mol)
Cl[C@@H]1CCC[C@@H](C2CC2)C1,1
Cl[C@@H]1CCC[C@H](C2CC2)C1,0